Reaction energies (computed, gas phase, 298.15 K, from a machine-learned potential, ±0.03 eV)

reaction: reaction enthalpy (eV); ΔG (eV)
CN(C)CC(=O)CC=O + ClCl ⇌ CN(C)CC(=O)C(Cl)C=O + Cl: -1.126; -1.075
CC(=O)Nc1nc2ccccc2[nH]1 + O[N+](=O)[O-] ⇌ CC(=O)Nc1nc2ccc([N+](=O)[O-])cc2[nH]1 + O: -1.379; -1.316
CC(C)CC(O)CN[N+](=O)[O-] ⇌ CC(C)CC=CN[N+](=O)[O-] + O: 0.429; -0.075
CSN1CCC(CO)CC1 + C ⇌ CO + CSN1CCC(C)CC1: 0.222; 0.142
c1nncc2n[nH]cc12 + O[N+](=O)[O-] ⇌ O=[N+]([O-])c1[nH]nc2cnncc12 + O: -1.043; -0.986
CS(=O)(=O)C1C=CC2=CC=CC21 + O ⇌ CS(=O)(=O)C1C=CC2=CCC(O)C21: -0.430; 0.044
NNc1nncnc1S + O[N+](=O)[O-] ⇌ NNc1nnc([N+](=O)[O-])nc1S + O: -0.982; -0.932
Cc1cccc(C2CC2)c1Cl + [H][H] ⇌ Cc1cccc(C(C)C)c1Cl: -1.594; -1.237
CN(C)C1C(=O)NC(=O)C1C(N)=O + O ⇌ CN(C)C1C(=O)NC(=O)C1C(=O)O + N: 0.231; 0.214
CC(=O)NCC=Cc1cccc(C(C)(C)C)c1 + O ⇌ CC(=O)NCCC(O)c1cccc(C(C)(C)C)c1: -0.413; 0.040
O=Cc1ccc[nH]1 + C#N ⇌ N#CC(O)c1ccc[nH]1: -0.211; 0.244